**Conformers (calculated, gas phase, atoms numbered as in the SMILES, hydrogens last, from a machine-learned potential, ±0.4 kJ/mol)**

**NC(=O)[C@@H]1CC[C@@H](S(N)(=O)=O)C[C@H]1N**

| conformer | shape | relative energy (kJ/mol) |
| --- | --- | --- |
| 1 | H15-N1-C2-O3 -167°; N1-C2-C4-C5 144°; C6-C7-S8-N9 -62°; C7-S8-N9-H23 -117°; C12-C13-N14-H28 59°; C2 on C4 equatorial; S8 on C7 equatorial; N14 on C13 equatorial; hydrogen bond N1-H···N14 1.97 Å | 0.00 |
| 2 | H15-N1-C2-O3 -163°; N1-C2-C4-C5 138°; C6-C7-S8-N9 62°; C7-S8-N9-H23 120°; C12-C13-N14-H28 60°; C2 on C4 equatorial; S8 on C7 equatorial; N14 on C13 equatorial; hydrogen bond N1-H···N14 1.99 Å | 1.04 |
| 3 | H15-N1-C2-O3 6°; N1-C2-C4-C5 -88°; C6-C7-S8-N9 -63°; C7-S8-N9-H23 120°; C12-C13-N14-H28 -50°; C2 on C4 equatorial; S8 on C7 equatorial; N14 on C13 equatorial | 2.47 |
| 4 | H15-N1-C2-O3 165°; N1-C2-C4-C5 -144°; C6-C7-S8-N9 62°; C7-S8-N9-H23 -116°; C12-C13-N14-H28 -47°; C2 on C4 equatorial; S8 on C7 equatorial; N14 on C13 equatorial | 3.24 |
| 5 | H15-N1-C2-O3 -176°; N1-C2-C4-C5 -91°; C6-C7-S8-N9 -175°; C7-S8-N9-H23 118°; C12-C13-N14-H28 -173°; C2 on C4 equatorial; S8 on C7 equatorial; N14 on C13 equatorial | 5.00 |

**NC(=O)[C@@H]1CC[C@H](S(N)(=O)=O)C[C@@H]1N**

| conformer | shape | relative energy (kJ/mol) |
| --- | --- | --- |
| 1 | H15-N1-C2-O3 176°; N1-C2-C4-C5 159°; C6-C7-S8-N9 -62°; C7-S8-N9-H23 109°; C12-C13-N14-H28 169°; C2 on C4 axial; S8 on C7 equatorial; N14 on C13 equatorial; hydrogen bond N1-H···N14 1.97 Å | 0.00 |
| 2 | H15-N1-C2-O3 177°; N1-C2-C4-C5 156°; C6-C7-S8-N9 61°; C7-S8-N9-H23 120°; C12-C13-N14-H28 170°; C2 on C4 axial; S8 on C7 equatorial; N14 on C13 equatorial; hydrogen bond N1-H···N14 1.98 Å | 1.94 |
| 3 | H15-N1-C2-O3 2°; N1-C2-C4-C5 156°; C6-C7-S8-N9 175°; C7-S8-N9-H23 -115°; C12-C13-N14-H28 172°; C2 on C4 axial; S8 on C7 equatorial; N14 on C13 equatorial; hydrogen bond N1-H···N14 1.98 Å | 4.26 |
| 4 | H15-N1-C2-O3 169°; N1-C2-C4-C5 -73°; C6-C7-S8-N9 -63°; C7-S8-N9-H23 -112°; C12-C13-N14-H28 64°; C2 on C4 axial; S8 on C7 equatorial; N14 on C13 equatorial | 7.95 |
| 5 | H15-N1-C2-O3 7°; N1-C2-C4-C5 -73°; C6-C7-S8-N9 64°; C7-S8-N9-H23 -119°; C12-C13-N14-H28 63°; C2 on C4 axial; S8 on C7 equatorial; N14 on C13 equatorial | 11.56 |

**NC(=O)[C@@H]1CC[C@H](S(N)(=O)=O)C[C@H]1N**

| conformer | shape | relative energy (kJ/mol) |
| --- | --- | --- |
| 1 | H15-N1-C2-O3 174°; N1-C2-C4-C5 -59°; C6-C7-S8-N9 -62°; C7-S8-N9-H23 -113°; C12-C13-N14-H28 -173°; C2 on C4 axial; S8 on C7 equatorial; N14 on C13 axial | 0.00 |
| 2 | H15-N1-C2-O3 -7°; N1-C2-C4-C5 -167°; C6-C7-S8-N9 -63°; C7-S8-N9-H23 -123°; C12-C13-N14-H28 -175°; C2 on C4 axial; S8 on C7 equatorial; N14 on C13 axial | 2.83 |
| 3 | H15-N1-C2-O3 7°; N1-C2-C4-C5 -55°; C6-C7-S8-N9 63°; C7-S8-N9-H23 115°; C12-C13-N14-H28 -173°; C2 on C4 axial; S8 on C7 equatorial; N14 on C13 axial | 2.92 |
| 4 | H15-N1-C2-O3 170°; N1-C2-C4-C5 178°; C6-C7-S8-N9 57°; C7-S8-N9-H23 120°; C12-C13-N14-H28 -60°; hydrogen bond N1-H···N14 2.12 Å | 6.63 |
| 5 | H15-N1-C2-O3 169°; N1-C2-C4-C5 178°; C6-C7-S8-N9 -64°; C7-S8-N9-H23 -117°; C12-C13-N14-H28 -59°; hydrogen bond N1-H···N14 2.13 Å | 6.87 |

**NC(=O)[C@@H]1CC[C@@]1(C(N)=O)C(=O)NB(O)O**

| conformer | shape | relative energy (kJ/mol) |
| --- | --- | --- |
| 1 | H17-N1-C2-O3 6°; N1-C2-C4-C5 -165°; C6-C7-C8-N9 -100°; C7-C8-N9-H24 0°; C6-C7-C11-O12 104°; hydrogen bond N1-H···O12 2.29 Å; hydrogen bond N9-H···O3 1.91 Å; hydrogen bond N13-H···O10 1.96 Å; hydrogen bond O15-H···O12 1.88 Å | 0.00 |
| 2 | H17-N1-C2-O3 -164°; N1-C2-C4-C5 170°; C6-C7-C8-N9 -146°; C7-C8-N9-H24 1°; C6-C7-C11-O12 117°; hydrogen bond N1-H···O12 2.27 Å; hydrogen bond O15-H···O12 1.90 Å | 9.15 |
| 3 | H17-N1-C2-O3 176°; N1-C2-C4-C5 8°; C6-C7-C8-N9 -144°; C7-C8-N9-H24 20°; C6-C7-C11-O12 98°; hydrogen bond N9-H···O3 1.94 Å; hydrogen bond N13-H···O10 2.11 Å; hydrogen bond O15-H···O12 1.88 Å | 17.97 |

**NC(=O)[C@@H]1CC[C@]1(C(N)=O)C(=O)NB(O)O**

| conformer | shape | relative energy (kJ/mol) |
| --- | --- | --- |
| 1 | H17-N1-C2-O3 170°; N1-C2-C4-C5 -168°; C6-C7-C8-N9 -68°; C7-C8-N9-H24 -174°; C6-C7-C11-O12 81°; hydrogen bond N1-H···O10 2.20 Å; hydrogen bond N9-H···O12 2.00 Å; hydrogen bond N13-H···O3 1.94 Å; hydrogen bond O15-H···O12 1.85 Å | 0.00 |
| 2 | H17-N1-C2-O3 168°; N1-C2-C4-C5 -123°; C6-C7-C8-N9 178°; C7-C8-N9-H24 12°; C6-C7-C11-O12 -156°; hydrogen bond N9-H···O12 2.08 Å; hydrogen bond O16-H···O12 1.88 Å | 11.71 |
| 3 | H17-N1-C2-O3 173°; N1-C2-C4-C5 12°; C6-C7-C8-N9 -83°; C7-C8-N9-H24 177°; C6-C7-C11-O12 41°; hydrogen bond N9-H···O12 2.14 Å; hydrogen bond N13-H···O3 1.99 Å; hydrogen bond O16-H···O12 1.86 Å | 20.66 |
| 4 | H17-N1-C2-O3 13°; N1-C2-C4-C5 -130°; C6-C7-C8-N9 153°; C7-C8-N9-H24 17°; C6-C7-C11-O12 -141°; hydrogen bond O16-H···O10 1.82 Å | 33.22 |
| 5 | H17-N1-C2-O3 -162°; N1-C2-C4-C5 55°; C6-C7-C8-N9 70°; C7-C8-N9-H24 28°; C6-C7-C11-O12 2°; hydrogen bond N1-H···O12 2.24 Å | 70.45 |

**NC(=O)[C@@H]1CC[C@@H]1/C=N/[C@H]1C[C@H](F)C1**

| conformer | shape | relative energy (kJ/mol) |
| --- | --- | --- |
| 1 | H15-N1-C2-O3 -174°; N1-C2-C4-C5 -32°; C6-C7-C8-N9 -6°; C8-N9-C10-C11 132° | 0.00 |
| 2 | H15-N1-C2-O3 13°; N1-C2-C4-C5 -136°; C6-C7-C8-N9 -134°; C8-N9-C10-C11 139° | 0.26 |
| 3 | H15-N1-C2-O3 10°; N1-C2-C4-C5 158°; C6-C7-C8-N9 148°; C8-N9-C10-C11 133° | 1.63 |
| 4 | H15-N1-C2-O3 152°; N1-C2-C4-C5 -172°; C6-C7-C8-N9 -150°; C8-N9-C10-C11 134°; hydrogen bond N1-H···N9 2.30 Å | 1.69 |
| 5 | H15-N1-C2-O3 175°; N1-C2-C4-C5 -162°; C6-C7-C8-N9 136°; C8-N9-C10-C11 130° | 5.28 |